**Deprotonation enthalpies, calculated (isolated molecules, 298.15 K, ±0.02 eV)**

CSCC(=O)F:

| ion formed | atom | deprotonation enthalpy (eV) |
| --- | --- | --- |
| CS[CH-]C(=O)F | C | 15.134 |

CCC=CC=CCCO:

| ion formed | atom | deprotonation enthalpy (eV) |
| --- | --- | --- |
| CCC=CC=CCC[O-] | O | 16.201 |

NNC1CC(C#Cc2cnccc2S(N)(=O)=O)CCS1:

| ion formed | atom | deprotonation enthalpy (eV) |
| --- | --- | --- |
| [NH-]S(=O)(=O)c1ccncc1C#CC1CCSC(NN)C1 | N | 14.469 |
| [NH-]NC1CC(C#Cc2cnccc2S(N)(=O)=O)CCS1 | N | 16.271 |

CC(=O)CCC(C)(C)NC(C)Cc1conn1:

| ion formed | atom | deprotonation enthalpy (eV) |
| --- | --- | --- |
| [CH2-]C(=O)CCC(C)(C)NC(C)Cc1conn1 | C | 15.091 |
| CC(=O)[CH-]CC(C)(C)NC(C)Cc1conn1 | C | 15.189 |
| CC(=O)CCC(C)(C)[N-]C(C)Cc1conn1 | N | 15.962 |

OB(O)C1C=C(CCl)C1:

| ion formed | atom | deprotonation enthalpy (eV) |
| --- | --- | --- |
| [O-]B(O)C1C=C(CCl)C1 | O | 15.309 |

Cc1ncc(C=NO)cn1:

| ion formed | atom | deprotonation enthalpy (eV) |
| --- | --- | --- |
| Cc1ncc(C=N[O-])cn1 | O | 15.033 |

Sc1ccc2cc[nH]c2c1:

| ion formed | atom | deprotonation enthalpy (eV) |
| --- | --- | --- |
| [S-]c1ccc2cc[nH]c2c1 | S | 14.815 |
| Sc1ccc2cc[n-]c2c1 | N | 14.935 |